Conformers (calculated, isolated molecules, atoms numbered as in the SMILES, hydrogens last, ±0.4 kJ/mol)

**CC(C)N1CC[C@H](C(F)(F)F)C1**

| conformer | shape | relative energy (kJ/mol) |
| --- | --- | --- |
| 1 | C1-C2-N4-C5 178°; C6-C7-C8-F9 -176° | 0.0 |
| 2 | C1-C2-N4-C5 54°; C6-C7-C8-F9 -176° | 6.1 |
| 3 | C1-C2-N4-C5 -168°; C6-C7-C8-F9 66° | 6.1 |

**CC(C)N1CC[C@H](C2CC2)C1**

| conformer | shape | relative energy (kJ/mol) |
| --- | --- | --- |
| 1 | C1-C2-N4-C5 179°; C6-C7-C8-C9 161° | 0.0 |
| 2 | C1-C2-N4-C5 -179°; C6-C7-C8-C9 -86° | 2.4 |
| 3 | C1-C2-N4-C5 177°; C6-C7-C8-C9 37° | 3.2 |
| 4 | C1-C2-N4-C5 -55°; C6-C7-C8-C9 156° | 6.4 |

**CC(C)N1CC[C@H](CN)C1**

| conformer | shape | relative energy (kJ/mol) |
| --- | --- | --- |
| 1 | C1-C2-N4-C5 177°; C6-C7-C8-N9 -176°; C7-C8-N9-H25 -64° | 0.0 |
| 2 | C1-C2-N4-C5 180°; C6-C7-C8-N9 63°; C7-C8-N9-H25 -66° | 0.3 |
| 3 | C1-C2-N4-C5 60°; C6-C7-C8-N9 -58°; C7-C8-N9-H25 -41° | 0.6 |
| 4 | C1-C2-N4-C5 -60°; C6-C7-C8-N9 -178°; C7-C8-N9-H25 60° | 0.7 |
| 5 | C1-C2-N4-C5 178°; C6-C7-C8-N9 -56°; C7-C8-N9-H25 -173° | 3.6 |

**CC(C)N1CC[C@H](N)C1**

| conformer | shape | relative energy (kJ/mol) |
| --- | --- | --- |
| 1 | C1-C2-N4-C5 61°; C6-C7-N8-H22 -62° | 0.0 |
| 2 | C1-C2-N4-C5 178°; C6-C7-N8-H22 178° | 4.0 |
| 3 | C1-C2-N4-C5 165°; C6-C7-N8-H22 -64° | 6.2 |
| 4 | C1-C2-N4-C5 58°; C6-C7-N8-H22 58° | 6.7 |
| 5 | C1-C2-N4-C5 163°; C6-C7-N8-H22 58° | 7.5 |